## Computed reaction enthalpies from bond strengths (isolated molecules, 298.15 K, bond dissociation enthalpies in kcal/mol, ±0.5 kcal/mol)

CC(N)(N)C#N + ammonia, N -> methylamine, CN + N#CC(N)N
Broken: C-C in CC(N)(N)C#N 73.1, N-H in ammonia, N 107.2
Formed: C-N in methylamine, CN 84.2, C-H in N#CC(N)N 80.4
ΔH = 180.3 - 164.6 = 15.7 kcal/mol

CCC(N)(C#N)CCC(C)=O + methane, C -> CC(=O)CCC(C)(N)C#N + ethane, CC
Broken: C-C in CCC(N)(C#N)CCC(C)=O 71.8, C-H in methane, C 104.7
Formed: C-C in CC(=O)CCC(C)(N)C#N 72.0, C-H in ethane, CC 101.0
ΔH = 176.5 - 173.0 = 3.5 kcal/mol